## Computed proton affinities (isolated molecules, 298.15 K, ±0.5 kcal/mol)

### OCn1ncnn1

| ion formed | atom | proton affinity (kcal/mol) |
| --- | --- | --- |
| OCn1nc[nH+]n1 | N | 204.6 |
| OCn1ncn[nH+]1 | N | 193.1 |
| OCn1nnc[nH+]1 | N | 191.8 |
| [OH2+]Cn1ncnn1 | O | 169.5 |

### CC(=O)CC1CCC=CC1CF

| ion formed | atom | proton affinity (kcal/mol) |
| --- | --- | --- |
| CC(=[OH+])CC1CCC=CC1CF | O | 209.0 |

### COCSCc1ccccc1

| ion formed | atom | proton affinity (kcal/mol) |
| --- | --- | --- |
| COC[SH+]Cc1ccccc1 | S | 202.8 |
| C[OH+]CSCc1ccccc1 | O | 202.7 |